Enthalpies of isomers (calculated, gas phase, 298.15 K):

C9H10O3 (±0.2 kcal/mol)

isomer	ΔH relative to the lowest isomer listed (kcal/mol)
CC(=O)[C@@H]1C=C[C@H](C(=O)O)C=C1	0.0
CC(=O)[C@@H]1C=C[C@@H](C(=O)O)C=C1	0.9

C3H8N2 (±0.15 kcal/mol)

isomer	ΔH relative to the lowest isomer listed (kcal/mol)
CC/N=N/C	0.0
CC/N=N\C	8.6

C6H11ClS (±0.4 kcal/mol)

isomer	ΔH relative to the lowest isomer listed (kcal/mol)
CCC1(CC)S[C@H]1Cl	0.0
C=C(C)CSCCCl	2.4
C=CCC[C@H](Cl)SC	5.4